# Computed effects of one substituent (gas phase, 298.15 K, ±2 kJ/mol)

## Bond dissociation enthalpy

substituent: molecule | product | bond dissociation enthalpy (kJ/mol)
trimethylsilyl: CC(Cl)[Si](C)(C)C | [CH2]C(Cl)[Si](C)(C)C + [H] | 417.0
2-thienyl: CC(Cl)c1cccs1 | [CH2]C(Cl)c1cccs1 + [H] | 426.5
formyl: CC(Cl)C=O | [CH2]C(Cl)C=O + [H] | 426.9
propynyl: CC#CC(C)Cl | [CH2]C(Cl)C#CC + [H] | 427.1
methoxymethyl: COCC(C)Cl | [CH2]C(Cl)COC + [H] | 427.8

## Deprotonation enthalpy

substituent: molecule | product | deprotonation enthalpy (kJ/mol)
trifluoromethyl: CS(=O)(=O)C(=O)CC(=O)C(F)(F)F | CS(=O)(=O)C(=O)[CH-]C(=O)C(F)(F)F | 1302.1
chloro: CS(=O)(=O)C(=O)CC(=O)Cl | CS(=O)(=O)C(=O)[CH-]C(=O)Cl | 1310.3
trimethylsilyl: C[Si](C)(C)C(=O)CC(=O)S(C)(=O)=O | C[Si](C)(C)C(=O)[CH-]C(=O)S(C)(=O)=O | 1329.8
methylsulfinyl: CS(=O)C(=O)CC(=O)S(C)(=O)=O | CS(=O)C(=O)[CH-]C(=O)S(C)(=O)=O | 1331.1
methylthio: CSC(=O)CC(=O)S(C)(=O)=O | CSC(=O)[CH-]C(=O)S(C)(=O)=O | 1356.3

## Imine formation with methylamine with CN

substituent: molecule | product | reaction enthalpy (kJ/mol)
methylsulfonyl: CS(=O)(=O)C(O)CC(=O)C[N+](=O)[O-] | CN=C(CC(O)S(C)(=O)=O)C[N+](=O)[O-] + O | -17.0
4-chlorophenyl: O=C(CC(O)c1ccc(Cl)cc1)C[N+](=O)[O-] | CN=C(CC(O)c1ccc(Cl)cc1)C[N+](=O)[O-] + O | -12.9
chloromethyl: O=C(CC(O)CCl)C[N+](=O)[O-] | CN=C(CC(O)CCl)C[N+](=O)[O-] + O | -7.8
hydroxymethyl: O=C(CC(O)CO)C[N+](=O)[O-] | CN=C(CC(O)CO)C[N+](=O)[O-] + O | -7.4
H: O=C(CCO)C[N+](=O)[O-] | CN=C(CCO)C[N+](=O)[O-] + O | -5.1